Enthalpies of isomers (computed, gas phase, 298.15 K):

C7H4N2O (±0.5 kcal/mol):

isomer: enthalpy above the lowest of these (kcal/mol)
N#Cc1ccnc(C=O)c1: 0.0
N#Cc1ncccc1C=O: 2.1
N#Cc1cccnc1C=O: 2.1
N#Cc1cc(C=O)ccn1: 2.3
C#Cc1nccc(C=O)n1: 37.4
C#Cc1cnc(C=O)nc1: 37.9
C#Cc1ncc(C=O)cn1: 38.5
C#Cc1cnc(C=O)cn1: 40.1

C9H12O3S (±0.2 kcal/mol):

C#C[C@@H]1CCC(=O)[C@@H](S(C)(=O)=O)C1: 0.0
C#C[C@@H]1CCC(=O)[C@H](S(C)(=O)=O)C1: 2.7

C5H6ClNO4 (±0.2 kcal/mol):

COC(=O)/C=N/OC(=O)CCl: 0.0
COC(=O)/C=N\OC(=O)CCl: 3.1

C12H8F3NO (±0.7 kcal/mol):

Oc1cccnc1-c1ccc(C(F)(F)F)cc1: 0.0
O=Cc1ccc(-c2ccc(C(F)(F)F)cc2)[nH]1: 0.2
FC(F)(F)Oc1cccnc1-c1ccccc1: 5.3
FC(F)(F)c1cccnc1Oc1ccccc1: 9.2

C11H12 (±0.2 kcal/mol):

C=C(C)/C=C/c1ccccc1: 0.0
C=C(C)/C=C\c1ccccc1: 5.9

C8H13FO2 (±0.5 kcal/mol):

C=C(C)CC(=O)C[C@@H](O)CF: 0.0
C#CCC(CCF)(OC)OC: 45.7